Bonds broken and formed (calculated, gas phase, 298.15 K, bond dissociation enthalpies in kcal/mol, ±0.6 kcal/mol)

NCc1cc(S)cc(C(F)(F)F)n1 + hydrogen chloride (Cl) -> NC(Cl)c1cc(S)cc(C(F)(F)F)n1 + hydrogen ([H][H]): ΔH 11.2 kcal/mol
  broken: C-H in NCc1cc(S)cc(C(F)(F)F)n1 80.3, Cl-H in hydrogen chloride (Cl) 103.0
  formed: C-Cl in NC(Cl)c1cc(S)cc(C(F)(F)F)n1 68.0, H-H in hydrogen ([H][H]) 104.1

O=C(O)c1cc(Cl)cc(Cl)n1 + water (O) -> O=C(O)c1cc(O)cc(Cl)n1 + hydrogen chloride (Cl): ΔH -2.9 kcal/mol
  broken: C-Cl in O=C(O)c1cc(Cl)cc(Cl)n1 95.7, O-H in water (O) 118.6
  formed: C-O in O=C(O)c1cc(O)cc(Cl)n1 114.2, Cl-H in hydrogen chloride (Cl) 103.0

O=Cc1cc(O)nc([N+](=O)[O-])c1 + hydrogen bromide (Br) -> O=Cc1cc(Br)nc([N+](=O)[O-])c1 + water (O): ΔH 7.8 kcal/mol
  broken: C-O in O=Cc1cc(O)nc([N+](=O)[O-])c1 116.8, Br-H in hydrogen bromide (Br) 87.2
  formed: C-Br in O=Cc1cc(Br)nc([N+](=O)[O-])c1 77.6, O-H in water (O) 118.6

O=[N+]([O-])c1cc(C2CC2)nc(C(F)(F)F)c1 + chloromethane (CCl) -> CC(F)(F)F + O=[N+]([O-])c1cc(Cl)nc(C2CC2)c1: ΔH -8.1 kcal/mol
  broken: C-C in O=[N+]([O-])c1cc(C2CC2)nc(C(F)(F)F)c1 103.8, C-Cl in chloromethane (CCl) 83.6
  formed: C-C in CC(F)(F)F 102.9, C-Cl in O=[N+]([O-])c1cc(Cl)nc(C2CC2)c1 92.6